# Enthalpies of homolysis (computed, gas phase, 298.15 K, machine-learned potential, ±2 kJ/mol)

## CC(C)CC(=O)OC(C)C

bond,radicals formed,enthalpy of homolysis (kJ/mol)
C-C,[CH3] (methyl radical) + C[CH]CC(=O)OC(C)C,372
C-C,C[CH]C (isopropyl radical) + [CH2]C(=O)OC(C)C,355
C-C,[CH2]C(C)C + CC(C)O[C]=O,391
C-O,CC(C)C[C]=O + CC(C)[O],424
C-O,CC(C)CC([O])=O + C[CH]C (isopropyl radical),379
C-C,C[CH]OC(=O)CC(C)C + [CH3] (methyl radical),375
C-H,[CH2]C(C)CC(=O)OC(C)C + [H] (hydrogen atom),426
C-H,C[C](C)CC(=O)OC(C)C + [H] (hydrogen atom),406
C-H,CC(C)[CH]C(=O)OC(C)C + [H] (hydrogen atom),395
C-H,C[C](C)OC(=O)CC(C)C + [H] (hydrogen atom),415
C-H,[CH2]C(C)OC(=O)CC(C)C + [H] (hydrogen atom),430

## CSc1cccc(C(N)=O)n1

bond,radicals formed,enthalpy of homolysis (kJ/mol)
C-S,[CH3] (methyl radical) + NC(=O)c1cccc([S])n1,307
C-S,C[S] + NC(=O)c1ccc[c]n1,355
C-C,CSc1ccc[c]n1 + N[C]=O,418
C-N,CSc1cccc([C]=O)n1 + [NH2] (amino radical),436
C-H,[CH2]Sc1cccc(C(N)=O)n1 + [H] (hydrogen atom),398
C-H,CSc1[c]ccc(C(N)=O)n1 + [H] (hydrogen atom),477
C-H,CSc1c[c]cc(C(N)=O)n1 + [H] (hydrogen atom),470
C-H,CSc1cc[c]c(C(N)=O)n1 + [H] (hydrogen atom),487
N-H,CSc1cccc(C([NH])=O)n1 + [H] (hydrogen atom),486

## COCC(=O)OC(C)C

bond,radicals formed,enthalpy of homolysis (kJ/mol)
C-O,[CH3] (methyl radical) + CC(C)OC(=O)C[O],356
C-O,C[O] (methoxy radical) + [CH2]C(=O)OC(C)C,332
C-C,[CH2]OC + CC(C)O[C]=O,364
C-O,COC[C]=O + CC(C)[O],420
C-O,COCC([O])=O + C[CH]C (isopropyl radical),385
C-C,C[CH]OC(=O)COC + [CH3] (methyl radical),376
C-H,[CH2]OCC(=O)OC(C)C + [H] (hydrogen atom),407
C-H,CO[CH]C(=O)OC(C)C + [H] (hydrogen atom),368
C-H,COCC(=O)O[C](C)C + [H] (hydrogen atom),416
C-H,[CH2]C(C)OC(=O)COC + [H] (hydrogen atom),431